## Proton affinities of Nc1ccc(S)nc1 (calculated, gas phase, 298.15 K, from a machine-learned potential, ±1.9 kJ/mol)

ion formed,atom,proton affinity (kJ/mol)
[NH3+]c1ccc(S)nc1,N,857
Nc1ccc([SH2+])nc1,S,818